Tautomers (computed, gas phase, 298.15 K, from a machine-learned potential, ±0.4 kcal/mol)

tautomer A,tautomer B,ΔH (A to B) (kcal/mol),ΔG (A to B) (kcal/mol)
O=C(O)c1ccn[nH]1,O=C(O)c1cc[nH]n1,1.2,1.3
O=C(O)c1ccn[nH]1,OC(O)=C1C=CN=N1,32.2,32.4
O=C(O)c1ccn[nH]1,O=C(O)C1C=CN=N1,32.8,32.5
O=Cc1cc(F)n[nH]1,O=CC1C=C(F)N=N1,32.4,31.8
O=Cc1cc(F)n[nH]1,O=Cc1cc(F)[nH]n1,3.4,3.3
O=Cc1cc(F)n[nH]1,OC=C1C=C(F)N=N1,23.5,23.7
O=Cc1cc(O)[nH]n1,O=CC1C=C(O)N=N1,27.9,27.6
O=Cc1cc(O)[nH]n1,O=CC1=NNC(=O)C1,-1.5,-1.7
O=Cc1cc(O)[nH]n1,O=CC1=NN=C(O)C1,12.7,12.8
O=Cc1cc(O)[nH]n1,O=CC1CC(=O)N=N1,19.6,19.1
O=Cc1cc(O)n[nH]1,O=CC1=NNC(=O)C1,1.9,1.5
O=Cc1cc(O)n[nH]1,OC=C1C=C(O)N=N1,22.8,23.1
O=Cc1cc(O)n[nH]1,O=CC1CC(=O)N=N1,23.0,22.3
O=Cc1cc(O)n[nH]1,O=CC1C=C(O)N=N1,31.3,30.8
O=Cc1ccn[nH]1,OC=C1C=CN=N1,24.1,24.3
O=Cc1ccn[nH]1,O=Cc1cc[nH]n1,0.3,0.2
O=Cc1ccn[nH]1,O=CC1C=CN=N1,32.6,32.0
O=[N+]([O-])c1cc[nH]n1,O=[N+]([O-])c1ccn[nH]1,0.0,0.2
O=[N+]([O-])c1cc[nH]n1,O=[N+]([O-])C1C=CN=N1,30.8,30.4
O=[N+]([O-])c1cc[nH]n1,[O-][N+](O)=C1C=CN=N1,25.3,25.7
O=[N+]([O-])c1ccn[nH]1,[O-][N+](O)=C1C=CN=N1,25.3,25.5
O=[N+]([O-])c1ccn[nH]1,O=[N+]([O-])c1cc[nH]n1,0.0,-0.2
O=[N+]([O-])c1ccn[nH]1,O=[N+]([O-])C1C=CN=N1,30.8,30.2
OB(O)c1cc[nH]n1,OB(O)c1ccn[nH]1,0.0,-0.2
OB(O)c1ccn[nH]1,OB(O)c1cc[nH]n1,0.0,0.2
OCCc1cc[nH]n1,OCCc1ccn[nH]1,0.7,0.3
OCc1cc(O)[nH]n1,O=c1cc(CO)[nH][nH]1,3.1,3.6
OCc1cc(O)[nH]n1,OCC1=NN=C(O)C1,11.1,11.4
OCc1cc(O)[nH]n1,OCc1cc(O)n[nH]1,-3.1,-2.8
OCc1cc(O)[nH]n1,O=C1CC(CO)=NN1,-3.1,-3.3
OCc1cc(S)n[nH]1,OCC1=NNC(=S)C1,7.1,7.5
OCc1cc(S)n[nH]1,OCC1=NN=C(S)C1,16.3,16.4
OCc1cc(S)n[nH]1,OCc1cc(S)[nH]n1,-0.3,-0.3
OCc1cc(S)n[nH]1,OCc1cc(=S)[nH][nH]1,11.1,11.8